**Calculated electron affinities of radicals (gas phase, 298.15 K, ±0.03 eV)**

| radical | anion | electron affinity (eV) |
| --- | --- | --- |
| CS(=O)(=O)c1cccc(NC(=O)[CH]C2CC2)c1 | CS(=O)(=O)c1cccc(NC(=O)[CH-]C2CC2)c1 | 2.057 |
| [CH2]S(=O)(=O)c1cccc(NC(=O)CC2CC2)c1 | [CH2-]S(=O)(=O)c1cccc(NC(=O)CC2CC2)c1 | 2.463 |
| [CH2]S(=O)(=O)c1cccc(NC(=O)CC=O)c1 | [CH2-]S(=O)(=O)c1cccc(NC(=O)CC=O)c1 | 2.525 |
| CS(=O)(=O)c1cccc([N]C(=O)CC2CC2)c1 | CS(=O)(=O)c1cccc([N-]C(=O)CC2CC2)c1 | 3.181 |
| CS(=O)(=O)c1cccc(NC(=O)[CH]C=O)c1 | CS(=O)(=O)c1cccc(NC(=O)[CH-]C=O)c1 | 3.521 |
| CS(=O)(=O)c1cccc([N]C(=O)CC=O)c1 | CS(=O)(=O)c1cccc([N-]C(=O)CC=O)c1 | 3.579 |